Calculated positions (Å) and forces (eV/Å, ±0.009), a distorted molecule. Atoms in the order of the SMILES, hydrogens last

**CC(=O)CC(=O)CP(C)C**

Energy above the relaxed shape: 2.949 eV

C1: at (-0.577, -3.020, -1.584); force (2.616, -0.745, -1.487)
C2: at (0.012, -2.522, -0.326); force (0.868, 0.421, -0.672)
O3: at (0.981, -3.020, 0.206); force (-0.338, 0.149, 0.182)
C4: at (-0.645, -1.283, 0.214); force (-3.514, 0.669, -3.743)
C5: at (-0.054, -0.139, -0.546); force (-1.626, 4.387, -5.728)
O6: at (-0.647, 0.389, -1.701); force (3.132, -3.240, 6.530)
C7: at (1.285, 0.462, -0.017); force (-0.038, -1.594, -3.674)
P8: at (1.309, 1.911, 1.005); force (-3.530, 1.192, 0.896)
C9: at (0.353, 3.051, -0.173); force (1.349, 2.510, 0.389)
C10: at (-0.293, 1.484, 2.037); force (1.630, -4.948, -1.436)
H11: at (0.055, -3.862, -1.955); force (-0.648, 0.679, 0.187)
H12: at (-1.458, -3.375, -1.221); force (-2.934, -1.481, 0.518)
H13: at (-0.822, -2.330, -2.394); force (0.330, 0.314, 0.496)
H14: at (-1.832, -1.221, -0.023); force (2.814, -0.460, 0.721)
H15: at (-0.417, -1.204, 1.189); force (0.514, 0.389, 3.465)
H16: at (1.730, -0.368, 0.459); force (0.726, -0.842, 1.167)
H17: at (2.012, 0.613, -0.902); force (-1.332, 0.070, 1.006)
H18: at (1.244, 3.390, -0.865); force (-2.255, -0.539, 0.605)
H19: at (-0.078, 4.066, 0.324); force (1.278, -2.444, -0.776)
H20: at (-0.518, 2.554, -0.639); force (0.877, 0.160, -0.181)
H21: at (-1.285, 1.239, 1.563); force (1.299, 0.220, -0.176)
H22: at (-0.020, 0.604, 2.748); force (-0.503, 1.330, -1.151)
H23: at (-0.436, 2.260, 2.624); force (-0.716, 3.802, 2.864)

Bond to hydrogen, length, relaxed length, force on H away from its neighbour:
C1–H11 1.116 1.085 -0.941
C1–H12 1.017 1.091 3.244
C1–H13 1.092 1.090 -0.244
C4–H14 1.212 1.089 -2.920
C4–H15 1.004 1.087 3.511
C7–H16 1.055 1.090 1.495
C7–H17 1.155 1.091 -1.600
C9–H18 1.178 1.089 -2.216
C9–H19 1.210 1.090 -2.825
C9–H20 1.106 1.091 -0.686
C10–H21 1.126 1.091 -1.118
C10–H22 1.164 1.090 -1.827
C10–H23 0.983 1.090 4.814